Isomers, computed (isolated molecules, 298.15 K, machine-learned potential, ±0.011 eV):

C12H13BrO:

| isomer | relative enthalpy (eV) |
| --- | --- |
| C=C(Br)CO/C=C/c1ccc(C)cc1 | 0.025 |
| C=C(Br)CO/C=C\c1ccc(C)cc1 | 0.000 |

C15H15N:

| isomer | relative enthalpy (eV) |
| --- | --- |
| Nc1cccc(/C=C\Cc2ccccc2)c1 | 0.059 |
| Nc1cccc(/C=C/Cc2ccccc2)c1 | 0.000 |

C10H17F3N2OS:

| isomer | relative enthalpy (eV) |
| --- | --- |
| CN[C@H]1CC[C@H]2CCN[C@H]2[C@@H](OC(F)(F)F)S1 | 0.091 |
| CN[C@H]1CC[C@H]2CCN[C@H]2[C@H](OC(F)(F)F)S1 | 0.051 |
| CN[C@H]1CC[C@H]2CCN[C@@H]2[C@@H](OC(F)(F)F)S1 | 0.014 |
| CN[C@H]1CC[C@@H]2CCN[C@H]2[C@H](OC(F)(F)F)S1 | 0.000 |

C7H6ClF3O:

| isomer | relative enthalpy (eV) |
| --- | --- |
| FC(F)(F)O[C@@H]1C=C[C@H](Cl)C=C1 | 0.020 |
| FC(F)(F)O[C@@H]1C=C[C@@H](Cl)C=C1 | 0.000 |

C5H9NO3S:

| isomer | relative enthalpy (eV) |
| --- | --- |
| CS(=O)(=O)/C=C/CC(N)=O | 0.054 |
| CS(=O)(=O)/C=C\CC(N)=O | 0.000 |

C7H12ClFN2O3:

| isomer | relative enthalpy (eV) |
| --- | --- |
| CO[C@H]1C[C@](O)(F)N[C@]2(Cl)[C@@H](N)O[C@@H]12 | 0.829 |
| CO[C@H]1C[C@](O)(F)N[C@@]2(Cl)[C@@H](N)O[C@H]12 | 0.822 |
| CO[C@H]1C[C@@](O)(F)N[C@]2(Cl)[C@@H](N)O[C@@H]12 | 0.790 |
| CO[C@H]1C[C@@](O)(F)N[C@]2(Cl)[C@H](N)O[C@H]12 | 0.000 |

C13H18F3N3O:

| isomer | relative enthalpy (eV) |
| --- | --- |
| CN[C@H]1C[C@@H]1[C@@H](CO)Nc1ccc(N)c(C(F)(F)F)c1 | 0.095 |
| CN[C@H]1C[C@H]1[C@@H](CO)Nc1ccc(N)c(C(F)(F)F)c1 | 0.008 |
| CN[C@H]1C[C@H]1[C@H](CO)Nc1ccc(N)c(C(F)(F)F)c1 | 0.005 |
| CN[C@H]1C[C@@H]1[C@H](CO)Nc1ccc(N)c(C(F)(F)F)c1 | 0.000 |

C11H13BNO9P:

| isomer | relative enthalpy (eV) |
| --- | --- |
| C[P@](OB(O)c1ccccc1COC(=O)O)[C@H](C(=O)O)[N+](=O)[O-] | 0.016 |
| C[P@](OB(O)c1ccccc1COC(=O)O)[C@@H](C(=O)O)[N+](=O)[O-] | 0.000 |